Computed bonds broken and formed (gas phase, 298.15 K, bond dissociation enthalpies in kJ/mol, from a machine-learned potential, ±2 kJ/mol)

CC(C)(C)n1cccn1 + C → CC(C)(C)C + c1cn[nH]c1: ΔH 16 kJ/mol
  broken: C-N in CC(C)(C)n1cccn1 400, C-H in C 438
  formed: C-C in CC(C)(C)C 366, N-H in c1cn[nH]c1 456